Spring of single atoms of S, S25, computed

Start (Å):
S 3.55 -0.00 -0.10
S 2.79 1.93 0.50
S 0.86 3.31 0.92
S -1.22 3.27 1.34
S -2.89 1.74 1.78
S -3.43 -0.27 2.29
S -2.52 -2.26 2.70
S -0.66 -3.44 3.23
S 1.47 -3.03 3.77
S 3.06 -1.59 4.14
S 3.40 0.62 4.55
S 2.26 2.71 5.14
S 0.43 3.32 5.55
S -1.82 2.97 5.97
S -3.26 1.36 6.52
S -3.23 -0.80 6.96
S -2.12 -2.64 7.42
S -0.05 -3.37 7.86
S 2.04 -2.78 8.28
S 3.19 -1.01 8.75
S 3.29 1.13 9.33
S 1.92 2.91 9.64
S -0.28 3.32 10.20
S -2.31 2.54 10.69
S -3.33 0.65 11.07

Relaxed: S9, 2 S5, S4 and S2
Energy released: 428 kcal/mol, ±2%

Heated to 2200 K, 1.5 ps at each temperature: 2 S5, S4, S3 and 4 S2